**Conformers, computed (gas phase, atoms numbered as in the SMILES, hydrogens last, ±0.4 kJ/mol)**

NC(=O)/C=C(/O)CS

| conformer | shape | ΔE (kJ/mol) |
| --- | --- | --- |
| 1 | H9-N1-C2-O3 -172°; N1-C2-C4-C5 -178°; C4-C5-O6-H12 -166°; C4-C5-C7-S8 147°; C5-C7-S8-H15 -68° | 0.0 |
| 2 | H9-N1-C2-O3 -9°; N1-C2-C4-C5 -174°; C4-C5-O6-H12 5°; C4-C5-C7-S8 -88°; C5-C7-S8-H15 77° | 4.3 |
| 3 | H9-N1-C2-O3 10°; N1-C2-C4-C5 176°; C4-C5-O6-H12 2°; C4-C5-C7-S8 -106°; C5-C7-S8-H15 -64° | 9.0 |
| 4 | H9-N1-C2-O3 -155°; N1-C2-C4-C5 32°; C4-C5-O6-H12 4°; C4-C5-C7-S8 -96°; C5-C7-S8-H15 -52° | 13.8 |

NC(=O)/C=C(\O)CS

| conformer | shape | ΔE (kJ/mol) |
| --- | --- | --- |
| 1 | H9-N1-C2-O3 -174°; N1-C2-C4-C5 -180°; C4-C5-O6-H12 1°; C4-C5-C7-S8 -111°; C5-C7-S8-H15 -58°; hydrogen bond O6-H···O3 1.65 Å | 0.0 |
| 2 | H9-N1-C2-O3 1°; N1-C2-C4-C5 180°; C4-C5-O6-H12 1°; C4-C5-C7-S8 -107°; C5-C7-S8-H15 65°; hydrogen bond O6-H···O3 1.67 Å | 3.9 |
| 3 | H9-N1-C2-O3 2°; N1-C2-C4-C5 -180°; C4-C5-O6-H12 0°; C4-C5-C7-S8 0°; C5-C7-S8-H15 179°; hydrogen bond O6-H···O3 1.65 Å | 7.1 |
| 4 | H9-N1-C2-O3 6°; N1-C2-C4-C5 179°; C4-C5-O6-H12 0°; C4-C5-C7-S8 99°; C5-C7-S8-H15 167°; hydrogen bond O6-H···O3 1.66 Å | 9.7 |
| 5 | H9-N1-C2-O3 -3°; N1-C2-C4-C5 -2°; C4-C5-O6-H12 -160°; C4-C5-C7-S8 136°; C5-C7-S8-H15 -62° | 32.8 |

CC(=O)c1ccc2ccc(C(=O)O)cc2c1

| conformer | shape | ΔE (kJ/mol) |
| --- | --- | --- |
| 1 | C1-C2-C4-C5 180°; C9-C10-C11-O12 0°; C10-C11-O13-H24 180° | 0.0 |
| 2 | C1-C2-C4-C5 -180°; C9-C10-C11-O12 179°; C10-C11-O13-H24 180° | 0.6 |
| 3 | C1-C2-C4-C5 0°; C9-C10-C11-O12 0°; C10-C11-O13-H24 180° | 2.7 |
| 4 | C1-C2-C4-C5 0°; C9-C10-C11-O12 179°; C10-C11-O13-H24 -180° | 4.3 |
| 5 | C1-C2-C4-C5 -180°; C9-C10-C11-O12 -160°; C10-C11-O13-H24 7° | 27.0 |